## Bond dissociation enthalpies (computed, isolated molecules, 298.15 K, from a machine-learned potential, ±0.02 eV)

### N=C(Br)CC(F)(F)F

bond  radicals formed                            bond dissociation enthalpy (eV)
C-F   N=C(Br)C[C](F)F + [F] (fluorine atom)      5.455
C-H   N=C(Br)[CH]C(F)(F)F + [H] (hydrogen atom)  4.167
N-H   [N]=C(Br)CC(F)(F)F + [H] (hydrogen atom)   4.110
C-C   N=[C]Br + [CH2]C(F)(F)F                    3.875
C-C   [CH2]C(=N)Br + F[C](F)F                    3.845
C-Br  N=[C]CC(F)(F)F + [Br] (bromine atom)       3.022

### O=C(O)COCS

bond  radicals formed                          bond dissociation enthalpy (eV)
O-H   [O]C(=O)COCS + [H] (hydrogen atom)       4.814
C-O   O=[C]COCS + [OH] (hydroxyl radical)      4.711
C-H   O=C(O)CO[CH]S + [H] (hydrogen atom)      4.152
C-H   O=C(O)[CH]OCS + [H] (hydrogen atom)      3.852
C-C   O=[C]O + [CH2]OCS                        3.828
S-H   O=C(O)COC[S] + [H] (hydrogen atom)       3.779
C-O   [O]CC(=O)O + [CH2]S                      3.546
C-O   [CH2]C(=O)O + [O]CS                      3.461
C-S   [CH2]OCC(=O)O + [SH] (sulfanyl radical)  3.209

### CNC(=O)NC

bond  radicals formed                       bond dissociation enthalpy (eV)
N-H   C[N]C(=O)NC + [H] (hydrogen atom)     4.366
C-H   [CH2]NC(=O)NC + [H] (hydrogen atom)   4.054
C-N   C[NH] + CN[C]=O                       4.046
C-N   [CH3] (methyl radical) + CNC([NH])=O  3.847

### CC(C)C=CC(=O)O

bond  radicals formed                            bond dissociation enthalpy (eV)
C-H   CC(C)C=[C]C(=O)O + [H] (hydrogen atom)     4.893
O-H   CC(C)C=CC([O])=O + [H] (hydrogen atom)     4.743
C-H   CC(C)[C]=CC(=O)O + [H] (hydrogen atom)     4.728
C-O   CC(C)C=C[C]=O + [OH] (hydroxyl radical)    4.706
C-C   [CH]=CC(C)C + O=[C]O                       4.581
C-H   [CH2]C(C)C=CC(=O)O + [H] (hydrogen atom)   4.430
C-C   C[CH]C (isopropyl radical) + [CH]=CC(=O)O  4.407
C-H   C[C](C)C=CC(=O)O + [H] (hydrogen atom)     3.469
C-C   [CH3] (methyl radical) + C[CH]C=CC(=O)O    3.126

### CC(=O)CC(=O)C(C)=O

bond  radicals formed                               bond dissociation enthalpy (eV)
C-H   [CH2]C(=O)CC(=O)C(C)=O + [H] (hydrogen atom)  4.190
C-H   [CH2]C(=O)C(=O)CC(C)=O + [H] (hydrogen atom)  4.141
C-H   CC(=O)[CH]C(=O)C(C)=O + [H] (hydrogen atom)   4.005
C-C   [CH3] (methyl radical) + CC(=O)C(=O)C[C]=O    3.736
C-C   CC(=O)CC(=O)[C]=O + [CH3] (methyl radical)    3.661
C-C   [CH2]C(C)=O + CC(=O)[C]=O                     3.390
C-C   C[C]=O (acetyl radical) + [CH2]C(=O)C(C)=O    3.306
C-C   CC(=O)C[C]=O + C[C]=O (acetyl radical)        3.252

### c1[nH]nc2c1CC2

bond  radicals formed                          bond dissociation enthalpy (eV)
C-H   [c]1[nH]nc2c1CC2 + [H] (hydrogen atom)   5.115
N-H   C1=C2CCC2=N[N]1 + [H] (hydrogen atom)    4.574
C-H   [CH]1Cc2c[nH]nc21 + [H] (hydrogen atom)  4.118
C-H   [CH]1Cc2n[nH]cc21 + [H] (hydrogen atom)  4.108

### OCSSCC1CO1

bond  radicals formed                          bond dissociation enthalpy (eV)
O-H   [O]CSSCC1CO1 + [H] (hydrogen atom)       4.574
C-H   OCSSCC1[CH]O1 + [H] (hydrogen atom)      4.562
C-H   OCSSC[C]1CO1 + [H] (hydrogen atom)       4.399
C-H   OCSS[CH]C1CO1 + [H] (hydrogen atom)      4.059
C-C   [CH2]SSCO + [CH]1CO1                     4.017
C-O   [OH] (hydroxyl radical) + [CH2]SSCC1CO1  3.980
C-H   O[CH]SSCC1CO1 + [H] (hydrogen atom)      3.832
S-S   OC[S] + [S]CC1CO1                        2.974
C-S   [CH2]O + [S]SCC1CO1                      2.608
C-S   OCS[S] + [CH2]C1CO1                      2.584